Acidities, computed (gas phase, 298.15 K, from a machine-learned potential, ±0.02 eV)

**CC(=O)Oc1ccc(F)nn1**

ion formed: atom, deprotonation enthalpy (eV)
[CH2-]C(=O)Oc1ccc(F)nn1: C, 15.240

**O=C(CC1CC1)NCc1ccccc1**

O=C(CC1CC1)[N-]Cc1ccccc1: N, 15.362
O=C([CH-]C1CC1)NCc1ccccc1: C, 16.056

**O=C(O)CC=CB(O)O**

O=C([O-])CC=CB(O)O: O, 14.212
O=C(O)[CH-]C=CB(O)O: C, 14.901
O=C(O)CC=CB([O-])O: O, 15.433

**COc1ccc(S)[nH]1**

COc1ccc([S-])[nH]1: S, 14.704
COc1ccc(S)[n-]1: N, 14.902